**Calculated torsional profiles (gas phase, the rest relaxed at each angle, atoms numbered as in the SMILES, hydrogens last, from a machine-learned potential, ±0.004 eV)**

C[Si](C)(C)[C@@H]1CC1=O:

| C1-Si2-C5-C6 angle (degrees) | relative energy (eV) |
| --- | --- |
| -120 | 0.040 |
| -60 | 0.015 |
| 0 | 0.040 |
| 60 | 0.015 |
| 120 | 0.040 |
| 180 | 0.015 |

FC(F)(F)c1ccc(-c2cccs2)cc1:

| F1-C2-C5-C6 angle (degrees) | relative energy (eV) |
| --- | --- |
| -120 | 0.001 |
| -60 | 0.001 |
| 0 | 0.001 |
| 60 | 0.001 |
| 120 | 0.001 |
| 180 | 0.001 |

S[C@@H]1CCN1:

| H6-S1-C2-C3 angle (degrees) | relative energy (eV) |
| --- | --- |
| -120 | 0.074 |
| -60 | 0.069 |
| 0 | 0.069 |
| 60 | 0.031 |
| 120 | 0.127 |
| 180 | 0.000 |

Nc1ccc(-c2cc[nH]n2)cc1:

| C4-C5-C6-C7 angle (degrees) | relative energy (eV) |
| --- | --- |
| -120 | 0.089 |
| -60 | 0.090 |
| 0 | 0.000 |
| 60 | 0.090 |
| 120 | 0.089 |
| 180 | 0.000 |